Bond dissociation enthalpies of CCOC(=O)C(N)Br (computed, gas phase, 298.15 K, from a machine-learned potential, ±0.5 kcal/mol):

{"bond": "C-Br", "radicals_formed": "CCOC(=O)[CH]N + bromine atom ([Br])", "bond_dissociation_enthalpy_kcal_per_mol": 54.1}
{"bond": "C-N", "radicals_formed": "CCOC(=O)[CH]Br + amino radical ([NH2])", "bond_dissociation_enthalpy_kcal_per_mol": 85.9}
{"bond": "C-H", "radicals_formed": "CCOC(=O)[C](N)Br + hydrogen atom ([H])", "bond_dissociation_enthalpy_kcal_per_mol": 88.2}
{"bond": "C-C", "radicals_formed": "CCO[C]=O + N[CH]Br", "bond_dissociation_enthalpy_kcal_per_mol": 88.8}
{"bond": "C-C", "radicals_formed": "methyl radical ([CH3]) + [CH2]OC(=O)C(N)Br", "bond_dissociation_enthalpy_kcal_per_mol": 91.2}
{"bond": "C-O", "radicals_formed": "ethyl radical ([CH2]C) + NC(Br)C([O])=O", "bond_dissociation_enthalpy_kcal_per_mol": 93.4}
{"bond": "C-H", "radicals_formed": "C[CH]OC(=O)C(N)Br + hydrogen atom ([H])", "bond_dissociation_enthalpy_kcal_per_mol": 98.4}
{"bond": "C-O", "radicals_formed": "CC[O] + NC(Br)[C]=O", "bond_dissociation_enthalpy_kcal_per_mol": 102.3}
{"bond": "C-H", "radicals_formed": "[CH2]COC(=O)C(N)Br + hydrogen atom ([H])", "bond_dissociation_enthalpy_kcal_per_mol": 103.1}
{"bond": "N-H", "radicals_formed": "CCOC(=O)C([NH])Br + hydrogen atom ([H])", "bond_dissociation_enthalpy_kcal_per_mol": 104.6}